**Calculated electron affinities of radicals (gas phase, 298.15 K, from a machine-learned potential, ±1.9 kJ/mol)**

{"radical": "[NH]CCN=CCCc1ccccc1", "anion": "[NH-]CCN=CCCc1ccccc1", "electron_affinity_kj_per_mol": 117}
{"radical": "C=CO[CH]S(C)=O", "anion": "C=CO[CH-]S(C)=O", "electron_affinity_kj_per_mol": 169}
{"radical": "[CH2]S(=O)COC=C", "anion": "C=COCS([CH2-])=O", "electron_affinity_kj_per_mol": 201}
{"radical": "CC[CH]C(=O)B(O)O", "anion": "CC[CH-]C(=O)B(O)O", "electron_affinity_kj_per_mol": 209}
{"radical": "CCCC(=O)B([O])O", "anion": "CCCC(=O)B([O-])O", "electron_affinity_kj_per_mol": 301}